**Dissociation curves (calculated, isolated molecules, molecules kept rigid in the shapes that they have in contact, zero with the same shapes far apart, ±0.4 kJ/mol)**

CC(=N)CO and N#Cc1ccccc1, C···C:

distance (Å)  energy (kJ/mol)
3.01          -17
3.21          -26
3.41          -28
3.61          -27
3.81          -24
4.11          -19
4.41          -15
4.91          -10
5.41          -7
6.41          -3
7.41          -2
9.41          -1

CC#CBr and Cl, C···Cl:

distance (Å)  energy (kJ/mol)
3.12          -6
3.32          -14
3.52          -16
3.72          -15
3.92          -13
4.22          -10
4.52          -7
5.02          -4
5.52          -3
6.52          -1
7.52          -1
9.52          0

C=C and CC(=O)O, C···H:

distance (Å)  energy (kJ/mol)
1.99          -9
2.19          -16
2.39          -18
2.59          -17
2.79          -15
3.09          -11
3.39          -8
3.89          -5
4.39          -3
5.39          -1
6.39          0
8.39          0